# Calculated bond strengths of C#CCCC(CC(C)C)SC (isolated molecules, 298.15 K, ±0.5 kcal/mol)

| bond | radicals formed | bond dissociation enthalpy (kcal/mol) |
| --- | --- | --- |
| C-H | [C]#CCCC(CC(C)C)SC + hydrogen atom, [H] | 133.2 |
| C-C | [C]#C + [CH2]CC(CC(C)C)SC | 125.1 |
| C-H | C#CCCC(CC([CH2])C)SC + hydrogen atom, [H] | 101.9 |
| C-H | C#CC[CH]C(CC(C)C)SC + hydrogen atom, [H] | 98.2 |
| C-H | C#CCCC([CH]C(C)C)SC + hydrogen atom, [H] | 97.0 |
| C-H | C#CCCC(C[C](C)C)SC + hydrogen atom, [H] | 95.8 |
| C-H | C#CCCC(CC(C)C)S[CH2] + hydrogen atom, [H] | 93.3 |
| C-H | C#CCC[C](CC(C)C)SC + hydrogen atom, [H] | 91.2 |
| C-H | C#C[CH]CC(CC(C)C)SC + hydrogen atom, [H] | 88.5 |
| C-C | C#CCCC(C[CH]C)SC + methyl radical, [CH3] | 87.6 |
| C-C | C#CCCC([CH2])SC + isopropyl radical, C[CH]C | 86.1 |
| C-C | C#CC[CH2] + CS[CH]CC(C)C | 82.6 |
| C-C | C#CCC[CH]SC + [CH2]C(C)C | 81.6 |
| C-C | C#C[CH2] + [CH2]C(CC(C)C)SC | 77.4 |
| C-S | C#CCCC([S])CC(C)C + methyl radical, [CH3] | 73.5 |
| C-S | C#CCC[CH]CC(C)C + C[S] | 71.7 |